A distorted molecule: calculated positions (Å), displacements from the relaxed shape (Å), forces (eV/Å, ±0.009) and work on the way back, half of force times distance (eV); atoms in the order of the SMILES, hydrogens last

CC(=O)CC/N=C\c1ccc(C(F)(F)F)cc1

atom  x (Å)   y (Å)   z (Å)   dx (Å)  dy (Å)  dz (Å)  Fx (eV/Å)  Fy (eV/Å)  Fz (eV/Å)  work (eV)
C1    2.577   0.025   -4.126  0.067   0.064   -0.125  -3.236     3.324      2.526      0.160
C2    1.577   -0.303  -2.877  -0.133  0.036   -0.112  15.548     -5.778     -2.167     1.017
O3    0.662   0.128   -2.512  0.051   -0.012  0.070   -14.072    6.959      3.262      0.286
C4    2.272   -1.299  -1.797  -0.072  -0.015  -0.029  3.526      3.474      0.310      0.157
C5    1.720   -1.186  -0.404  -0.051  -0.023  -0.036  4.227      2.749      -0.083     0.138
N6    2.320   0.235   0.192   0.092   0.146   -0.026  -1.779     -3.236     -1.468     0.299
C7    1.461   0.834   0.898   0.011   0.009   -0.005  2.901      3.469      1.487      -0.028
C8    0.114   0.621   1.256   0.103   -0.026  0.018   -5.784     -1.570     -0.527     0.282
C9    -0.340  0.675   2.640   0.023   -0.068  0.061   -0.568     -0.114     -4.688     0.146
C10   -1.668  0.612   2.967   0.024   0.003   0.010   -1.824     -0.457     -0.151     0.023
C11   -2.670  0.475   1.883   -0.009  0.073   -0.098  2.237      -1.436     2.136      0.167
C12   -4.105  0.416   2.401   0.002   0.093   0.036   6.737      -9.053     -2.039     0.451
F13   -4.670  -0.567  1.590   0.110   -0.023  -0.010  -0.961     0.473      0.819      0.062
F14   -4.154  -0.010  3.644   0.117   0.048   0.008   -0.773     -0.156     0.921      0.045
F15   -4.613  1.455   2.235   0.105   -0.055  0.002   -5.933     8.922      -0.748     0.558
C16   -2.300  0.183   0.526   0.005   -0.150  -0.113  2.945      2.046      4.621      0.407
C17   -0.936  0.333   0.203   0.037   -0.120  -0.062  0.430      0.773      5.056      0.195
H18   2.830   -0.935  -4.188  -0.101  0.018   0.230   1.870      -3.613     -1.777     0.331
H19   3.391   0.684   -3.784  0.043   0.081   -0.059  -0.431     -0.474     0.006      0.029
H20   1.974   0.500   -4.897  0.081   0.034   -0.159  0.378      -0.404     -0.324     -0.034
H21   3.489   -1.116  -1.678  0.068   -0.002  0.067   -2.973     -0.050     -0.604     0.121
H22   2.254   -2.240  -2.143  0.063   0.056   0.013   -0.394     -3.678     -1.284     0.124
H23   0.726   -1.352  -0.314  0.038   -0.069  0.069   -3.062     0.139      0.186      0.057
H24   2.212   -1.884  0.229   0.020   0.077   -0.017  0.544      -0.705     0.462      0.026
H25   1.913   1.802   1.404   0.004   0.095   0.056   -0.851     -1.639     -0.811     0.102
H26   0.394   0.831   3.310   0.001   -0.086  -0.023  2.158      0.390      2.513      0.045
H27   -1.922  0.583   4.110   0.053   -0.086  0.113   0.078      0.276      -2.603     0.157
H28   -3.001  0.113   -0.196  0.065   -0.075  -0.082  -2.140     -0.487     -2.172     -0.038
H29   -0.731  0.422   -0.782  -0.038  0.013   -0.004  1.199      -0.146     -2.857     0.018

Sum of the work: 5.303 eV. Energy above the relaxed shape: 5.456 eV